Electron affinities of radicals (calculated, isolated molecules, 298.15 K, from a machine-learned potential, ±2 kJ/mol)

| radical | anion | electron affinity (kJ/mol) |
| --- | --- | --- |
| O=C1[CH]C(C(F)F)N1 | O=C1[CH-]C(C(F)F)N1 | 217.4 |
| O=C1CC(C(F)F)[N]1 | O=C1CC(C(F)F)[N-]1 | 314.1 |
| [CH2]C(=O)NN1CCC(CN)CC1 | [CH2-]C(=O)NN1CCC(CN)CC1 | 156.4 |
| CC(=O)[N]N1CCC(CN)CC1 | CC(=O)[N-]N1CCC(CN)CC1 | 179.9 |
| CC(=O)NN1CCC(C[NH])CC1 | CC(=O)NN1CCC(C[NH-])CC1 | 105.1 |
| N#C[C](Cc1ccncc1)C1CCC1 | N#C[C-](Cc1ccncc1)C1CCC1 | 166.5 |
| O=C1[CH]C([N+](=O)[O-])CN1[N+](=O)[O-] | O=C1[CH-]C([N+](=O)[O-])CN1[N+](=O)[O-] | 323.5 |
| N#C[CH]NS(=O)(=O)c1cccc(CN)c1 | N#C[CH-]NS(=O)(=O)c1cccc(CN)c1 | 217.4 |
| N#CC[N]S(=O)(=O)c1cccc(CN)c1 | N#CC[N-]S(=O)(=O)c1cccc(CN)c1 | 373.9 |
| N#CCNS(=O)(=O)c1cccc(C[NH])c1 | N#CCNS(=O)(=O)c1cccc(C[NH-])c1 | 165.0 |
| C[C](CC(C)C)C(=O)NCC=O | C[C-](CC(C)C)C(=O)NCC=O | 150.9 |
| CC(C)CC(C)C(=O)[N]CC=O | CC(C)CC(C)C(=O)[N-]CC=O | 311.8 |
| CC(C)CC(C)C(=O)N[CH]C=O | CC(C)CC(C)C(=O)N[CH-]C=O | 186.7 |
| COC(=O)[C]1CC(Cl)CCC1=O | COC(=O)[C-]1CC(Cl)CCC1=O | 268.6 |
| COC(=O)C1CC(Cl)C[CH]C1=O | COC(=O)C1CC(Cl)C[CH-]C1=O | 215.0 |
| [O]N=Cc1ccccn1 | [O-]N=Cc1ccccn1 | 194.7 |
| [CH2]C(=O)Nc1ccc2c(F)c[nH]c2c1 | [CH2-]C(=O)Nc1ccc2c(F)c[nH]c2c1 | 182.3 |
| CC(=O)[N]c1ccc2c(F)c[nH]c2c1 | CC(=O)[N-]c1ccc2c(F)c[nH]c2c1 | 254.1 |
| CC(=O)Nc1ccc2c(c1)[N]C=C2F | CC(=O)Nc1ccc2c(F)c[n-]c2c1 | 257.8 |